Reaction thermochemistry, computed (gas phase, 298.15 K, ±4 kJ/mol)

| reaction | type | ΔH (kJ/mol) | ΔG (kJ/mol) |
| --- | --- | --- | --- |
| CC(=O)Nc1cc(N)cc(C(N)=O)c1 + ClCl → NC(=O)c1cc(N)cc(NC(=O)CCl)c1 + Cl | chlorination of a saturated carbon | -112 | -108 |
| CC(=O)Nc1cc(N)cc(C(N)=O)c1 + O → CC(=O)O + NC(=O)c1cc(N)cc(N)c1 | hydrolysis of the C(=O)-N bond | 9 | 3 |
| CC(=O)Nc1cc(N)cc(C(N)=O)c1 + ClCl → CC(=O)Nc1cc(N)cc(C(N)=O)c1Cl + Cl | chlorination of the aromatic ring | -111 | -108 |
| CC(=O)Nc1cc(N)cc(C(N)=O)c1 + C → CC(=O)Nc1cc(C)cc(N)c1 + NC=O | exchange of groups with methane | 37 | 23 |
| CC(=O)Nc1cc(N)cc(C(N)=O)c1 + O[N+](=O)[O-] → CC(=O)Nc1cc(N)c([N+](=O)[O-])c(C(N)=O)c1 + O | nitration of the aromatic ring with nitric acid | -112 | -105 |
| CC(=O)Nc1cc(N)cc(C(N)=O)c1 + O → CC(=O)Nc1cc(N)cc(C(=O)O)c1 + N | hydrolysis of the C(=O)-N bond | 0 | 1 |
| CC(=O)Nc1cc(N)cc(C(N)=O)c1 + O[N+](=O)[O-] → CC(=O)Nc1cc(C(N)=O)cc(N)c1[N+](=O)[O-] + O | nitration of the aromatic ring with nitric acid | -126 | -118 |
| CC(=O)Nc1cc(N)cc(C(N)=O)c1 + ClCl → CC(=O)Nc1cc(N)c(Cl)c(C(N)=O)c1 + Cl | chlorination of the aromatic ring | -115 | -112 |